## Calculated tautomers (isolated molecules, 298.15 K, ±0.02 eV)

tautomer A	tautomer B	ΔH (A to B) (eV)	ΔG (A to B) (eV)	B at equilibrium (%)
CC(=O)NCC(C)CC(=N)O	CC(=O)NCC(C)CC(N)=O	-0.621	-0.626	>99
CC(=O)NCC(C)C=C(N)O	CC(=O)NCC(C)CC(N)=O	-1.080	-1.060	>99
C=C(O)NCC(C)C=C(N)O	CC(=O)NCC(C)CC(N)=O	-2.209	-2.230	>99
CC(O)=NCC(C)CC(=N)O	CC(=O)NCC(C)CC(N)=O	-1.232	-1.228	>99
CC(O)=NCC(C)CCN	CC(=O)NCC(C)CCN	-0.671	-0.672	>99
C=C(O)NCC(C)CCN	CC(=O)NCC(C)CCN	-1.169	-1.169	>99
C=C(O)NCC(C)CCO	CC(=O)NCC(C)CCO	-1.242	-1.199	>99
CC(O)=NCC(C)CCO	CC(=O)NCC(C)CCO	-0.603	-0.572	>99
C=C(O)OCC(C)CNC(C)=O	CC(=O)NCC(C)COC(C)=O	-1.162	-1.168	>99
C=C(O)NCC(C)COC(C)=O	CC(=O)NCC(C)COC(C)=O	-1.088	-1.117	>99
CC(=O)OCC(C)CN=C(C)O	CC(=O)NCC(C)COC(C)=O	-0.564	-0.617	>99
C=C(O)NCC(C)COC(=C)O	CC(=O)NCC(C)COC(C)=O	-2.214	-2.311	>99
C=C(O)NCC(C)CS(C)(=O)=O	CC(=O)NCC(C)CS(C)(=O)=O	-1.138	-1.163	>99
CC(O)=NCC(C)CS(C)(=O)=O	CC(=O)NCC(C)CS(C)(=O)=O	-0.666	-0.680	>99
C=C(O)OCC(C)CBr	CC(=O)OCC(C)CBr	-1.135	-1.155	>99
C=C(O)OCC(C)CC(=O)O	CC(=O)OCC(C)CC(=O)O	-1.154	-1.195	>99
C=C(O)OCC(C)C=C(O)O	CC(=O)OCC(C)CC(=O)O	-2.155	-2.208	>99
CC(=O)OCC(C)C=C(O)O	CC(=O)OCC(C)CC(=O)O	-1.055	-1.109	>99
C=C(O)OCC(C)CC(C)(C)C	CC(=O)OCC(C)CC(C)(C)C	-1.130	-1.146	>99
C=C(O)OCC(C)CC1CC1	CC(=O)OCC(C)CC1CC1	-1.125	-1.140	>99
C=C(O)OCC(C)CC=O	CC(=O)OCC(C)CC=O	-1.167	-1.193	>99
CC(=O)OCC(C)C=CO	CC(=O)OCC(C)CC=O	-0.388	-0.397	>99
C=C(O)OCC(C)C=CO	CC(=O)OCC(C)CC=O	-1.513	-1.512	>99
C=C(O)OCC(C)CCN	CC(=O)OCC(C)CCN	-1.100	-1.109	>99
C=C(O)OCC(C)CCO	CC(=O)OCC(C)CCO	-1.187	-1.182	>99